**Enthalpies of isomers (computed, gas phase, 298.15 K)**

C10H16O (±2 kJ/mol)

isomer: ΔH relative to the lowest isomer listed (kJ/mol)
C#C[C@H]1CCC[C@H](OCC)C1: 158.7
C=C/C=C(\CC)C(=O)C(C)C: 64.3
C[C@H]1CCC(=O)[C@@H](C2CC2)C1: 40.9
C[C@H]1C[C@@H](C2CC2)CCC1=O: 37.6
CC(=O)[C@H]1CCC[C@H]2CC[C@H]21: 35.6
CCc1cocc1C(C)(C)C: 27.6
CC(C)c1cocc1C(C)C: 27.4
C=C[C@H]1C[C@@H](CC)CCC1=O: 21.1
C=C[C@H]1CCC(=O)[C@@H](CC)C1: 16.6
CC(C)c1ccoc1C(C)C: 16.2
CC(C)c1ccc(C(C)C)o1: 3.5
CCc1ccc(C(C)(C)C)o1: 0.0

C10H9NO3 (±1 kJ/mol)

NC(=O)/C=C\c1cccc(C(=O)O)c1: 17.9
NC(=O)/C=C/c1cccc(C(=O)O)c1: 0.0

C5H11NOS (±0.8 kJ/mol)

NC[C@H]1C[C@H](O)CS1: 10.3
NC[C@H]1C[C@@H](O)CS1: 0.0

C15H22F2N4O3 (±1.4 kJ/mol)

C=CNCC(=O)N(C(N)=O)[C@H]1CC[C@H]2C[C@]2(/C=N/O)[C@H](C(F)F)C1: 66.9
C=CNCC(=O)N(C(N)=O)[C@H]1CC[C@H]2C[C@]2(/C=N/O)[C@@H](C(F)F)C1: 58.9
C=CNCC(=O)N(C(N)=O)[C@H]1CC[C@H]2C[C@@]2(/C=N\O)[C@H](C(F)F)C1: 11.8
C=CNCC(=O)N(C(N)=O)[C@H]1CC[C@@H]2C[C@]2(/C=N/O)[C@@H](C(F)F)C1: 0.0